Bond strengths (calculated, isolated molecules, 298.15 K, ±2 kJ/mol):

C=CC(=O)CCC(C)=O

{"bond": "C-C", "radicals_formed": "[CH]=C + CC(=O)CC[C]=O", "bond_dissociation_enthalpy_kj_per_mol": 403.7}
{"bond": "C-C", "radicals_formed": "C=C[C]=O + [CH2]CC(C)=O", "bond_dissociation_enthalpy_kj_per_mol": 357.9}
{"bond": "C-C", "radicals_formed": "[CH2]C(=O)C=C + [CH2]C(C)=O", "bond_dissociation_enthalpy_kj_per_mol": 338.0}
{"bond": "C-C", "radicals_formed": "[CH2]CC(=O)C=C + C[C]=O", "bond_dissociation_enthalpy_kj_per_mol": 357.8}
{"bond": "C-C", "radicals_formed": "C=CC(=O)CC[C]=O + [CH3]", "bond_dissociation_enthalpy_kj_per_mol": 360.2}
{"bond": "C-H", "radicals_formed": "[CH]=CC(=O)CCC(C)=O + [H]", "bond_dissociation_enthalpy_kj_per_mol": 462.9}
{"bond": "C-H", "radicals_formed": "C=[C]C(=O)CCC(C)=O + [H]", "bond_dissociation_enthalpy_kj_per_mol": 453.4}
{"bond": "C-H", "radicals_formed": "C=CC(=O)[CH]CC(C)=O + [H]", "bond_dissociation_enthalpy_kj_per_mol": 388.9}
{"bond": "C-H", "radicals_formed": "C=CC(=O)C[CH]C(C)=O + [H]", "bond_dissociation_enthalpy_kj_per_mol": 391.3}
{"bond": "C-H", "radicals_formed": "[CH2]C(=O)CCC(=O)C=C + [H]", "bond_dissociation_enthalpy_kj_per_mol": 405.3}

C=CC(=O)CCCl

{"bond": "C-C", "radicals_formed": "[CH]=C + O=[C]CCCl", "bond_dissociation_enthalpy_kj_per_mol": 402.1}
{"bond": "C-C", "radicals_formed": "C=C[C]=O + [CH2]CCl", "bond_dissociation_enthalpy_kj_per_mol": 348.3}
{"bond": "C-C", "radicals_formed": "[CH2]C(=O)C=C + [CH2]Cl", "bond_dissociation_enthalpy_kj_per_mol": 348.3}
{"bond": "C-Cl", "radicals_formed": "[CH2]CC(=O)C=C + [Cl]", "bond_dissociation_enthalpy_kj_per_mol": 354.1}
{"bond": "C-H", "radicals_formed": "[CH]=CC(=O)CCCl + [H]", "bond_dissociation_enthalpy_kj_per_mol": 463.0}
{"bond": "C-H", "radicals_formed": "C=[C]C(=O)CCCl + [H]", "bond_dissociation_enthalpy_kj_per_mol": 454.3}
{"bond": "C-H", "radicals_formed": "C=CC(=O)[CH]CCl + [H]", "bond_dissociation_enthalpy_kj_per_mol": 389.0}
{"bond": "C-H", "radicals_formed": "C=CC(=O)C[CH]Cl + [H]", "bond_dissociation_enthalpy_kj_per_mol": 410.3}

C=CC(=O)CCc1ccccc1

{"bond": "C-C", "radicals_formed": "[CH]=C + O=[C]CCc1ccccc1", "bond_dissociation_enthalpy_kj_per_mol": 398.2}
{"bond": "C-C", "radicals_formed": "C=C[C]=O + [CH2]Cc1ccccc1", "bond_dissociation_enthalpy_kj_per_mol": 353.2}
{"bond": "C-C", "radicals_formed": "[CH2]C(=O)C=C + [CH2]c1ccccc1", "bond_dissociation_enthalpy_kj_per_mol": 303.3}
{"bond": "C-C", "radicals_formed": "[CH2]CC(=O)C=C + [c]1ccccc1", "bond_dissociation_enthalpy_kj_per_mol": 430.6}
{"bond": "C-H", "radicals_formed": "[CH]=CC(=O)CCc1ccccc1 + [H]", "bond_dissociation_enthalpy_kj_per_mol": 463.5}
{"bond": "C-H", "radicals_formed": "C=[C]C(=O)CCc1ccccc1 + [H]", "bond_dissociation_enthalpy_kj_per_mol": 448.9}
{"bond": "C-H", "radicals_formed": "C=CC(=O)[CH]Cc1ccccc1 + [H]", "bond_dissociation_enthalpy_kj_per_mol": 384.9}
{"bond": "C-H", "radicals_formed": "C=CC(=O)C[CH]c1ccccc1 + [H]", "bond_dissociation_enthalpy_kj_per_mol": 369.7}
{"bond": "C-H", "radicals_formed": "C=CC(=O)CCc1[c]cccc1 + [H]", "bond_dissociation_enthalpy_kj_per_mol": 470.5}
{"bond": "C-H", "radicals_formed": "C=CC(=O)CCc1c[c]ccc1 + [H]", "bond_dissociation_enthalpy_kj_per_mol": 470.8}
{"bond": "C-H", "radicals_formed": "C=CC(=O)CCc1cc[c]cc1 + [H]", "bond_dissociation_enthalpy_kj_per_mol": 472.7}

C=CC(=O)CCl

{"bond": "C-C", "radicals_formed": "[CH]=C + O=[C]CCl", "bond_dissociation_enthalpy_kj_per_mol": 397.1}
{"bond": "C-C", "radicals_formed": "C=C[C]=O + [CH2]Cl", "bond_dissociation_enthalpy_kj_per_mol": 330.8}
{"bond": "C-Cl", "radicals_formed": "[CH2]C(=O)C=C + [Cl]", "bond_dissociation_enthalpy_kj_per_mol": 317.4}
{"bond": "C-H", "radicals_formed": "[CH]=CC(=O)CCl + [H]", "bond_dissociation_enthalpy_kj_per_mol": 465.3}
{"bond": "C-H", "radicals_formed": "C=[C]C(=O)CCl + [H]", "bond_dissociation_enthalpy_kj_per_mol": 449.9}
{"bond": "C-H", "radicals_formed": "C=CC(=O)[CH]Cl + [H]", "bond_dissociation_enthalpy_kj_per_mol": 373.2}

C=CC(=O)COC(C)=O

{"bond": "C-C", "radicals_formed": "[CH]=C + CC(=O)OC[C]=O", "bond_dissociation_enthalpy_kj_per_mol": 400.1}
{"bond": "C-C", "radicals_formed": "C=C[C]=O + [CH2]OC(C)=O", "bond_dissociation_enthalpy_kj_per_mol": 339.7}
{"bond": "C-O", "radicals_formed": "[CH2]C(=O)C=C + CC([O])=O", "bond_dissociation_enthalpy_kj_per_mol": 340.4}
{"bond": "C-O", "radicals_formed": "C=CC(=O)C[O] + C[C]=O", "bond_dissociation_enthalpy_kj_per_mol": 415.9}
{"bond": "C-C", "radicals_formed": "C=CC(=O)CO[C]=O + [CH3]", "bond_dissociation_enthalpy_kj_per_mol": 402.5}
{"bond": "C-H", "radicals_formed": "[CH]=CC(=O)COC(C)=O + [H]", "bond_dissociation_enthalpy_kj_per_mol": 461.3}
{"bond": "C-H", "radicals_formed": "C=[C]C(=O)COC(C)=O + [H]", "bond_dissociation_enthalpy_kj_per_mol": 452.6}
{"bond": "C-H", "radicals_formed": "C=CC(=O)[CH]OC(C)=O + [H]", "bond_dissociation_enthalpy_kj_per_mol": 374.0}
{"bond": "C-H", "radicals_formed": "[CH2]C(=O)OCC(=O)C=C + [H]", "bond_dissociation_enthalpy_kj_per_mol": 413.3}

C=CC(=O)COC(F)(F)F

{"bond": "C-C", "radicals_formed": "[CH]=C + O=[C]COC(F)(F)F", "bond_dissociation_enthalpy_kj_per_mol": 403.8}
{"bond": "C-C", "radicals_formed": "C=C[C]=O + [CH2]OC(F)(F)F", "bond_dissociation_enthalpy_kj_per_mol": 337.9}
{"bond": "C-O", "radicals_formed": "[CH2]C(=O)C=C + [O]C(F)(F)F", "bond_dissociation_enthalpy_kj_per_mol": 374.7}
{"bond": "C-O", "radicals_formed": "C=CC(=O)C[O] + F[C](F)F", "bond_dissociation_enthalpy_kj_per_mol": 429.5}
{"bond": "C-F", "radicals_formed": "C=CC(=O)CO[C](F)F + [F]", "bond_dissociation_enthalpy_kj_per_mol": 536.2}
{"bond": "C-H", "radicals_formed": "[CH]=CC(=O)COC(F)(F)F + [H]", "bond_dissociation_enthalpy_kj_per_mol": 465.6}
{"bond": "C-H", "radicals_formed": "C=[C]C(=O)COC(F)(F)F + [H]", "bond_dissociation_enthalpy_kj_per_mol": 449.8}
{"bond": "C-H", "radicals_formed": "C=CC(=O)[CH]OC(F)(F)F + [H]", "bond_dissociation_enthalpy_kj_per_mol": 373.7}

C=CC(=O)CP(C)C

{"bond": "C-C", "radicals_formed": "[CH]=C + CP(C)C[C]=O", "bond_dissociation_enthalpy_kj_per_mol": 395.9}
{"bond": "C-C", "radicals_formed": "C=C[C]=O + [CH2]P(C)C", "bond_dissociation_enthalpy_kj_per_mol": 332.4}
{"bond": "C-P", "radicals_formed": "[CH2]C(=O)C=C + C[P]C", "bond_dissociation_enthalpy_kj_per_mol": 286.9}
{"bond": "C-P", "radicals_formed": "C=CC(=O)C[P]C + [CH3]", "bond_dissociation_enthalpy_kj_per_mol": 307.9}
{"bond": "C-H", "radicals_formed": "[CH]=CC(=O)CP(C)C + [H]", "bond_dissociation_enthalpy_kj_per_mol": 462.5}
{"bond": "C-H", "radicals_formed": "C=[C]C(=O)CP(C)C + [H]", "bond_dissociation_enthalpy_kj_per_mol": 450.6}
{"bond": "C-H", "radicals_formed": "C=CC(=O)[CH]P(C)C + [H]", "bond_dissociation_enthalpy_kj_per_mol": 371.9}
{"bond": "C-H", "radicals_formed": "[CH2]P(C)CC(=O)C=C + [H]", "bond_dissociation_enthalpy_kj_per_mol": 410.1}

C=CC(=O)CS

{"bond": "C-C", "radicals_formed": "[CH]=C + O=[C]CS", "bond_dissociation_enthalpy_kj_per_mol": 399.1}
{"bond": "C-C", "radicals_formed": "C=C[C]=O + [CH2]S", "bond_dissociation_enthalpy_kj_per_mol": 320.2}
{"bond": "C-S", "radicals_formed": "[CH2]C(=O)C=C + [SH]", "bond_dissociation_enthalpy_kj_per_mol": 286.2}
{"bond": "C-H", "radicals_formed": "[CH]=CC(=O)CS + [H]", "bond_dissociation_enthalpy_kj_per_mol": 463.3}
{"bond": "C-H", "radicals_formed": "C=[C]C(=O)CS + [H]", "bond_dissociation_enthalpy_kj_per_mol": 452.4}
{"bond": "C-H", "radicals_formed": "C=CC(=O)[CH]S + [H]", "bond_dissociation_enthalpy_kj_per_mol": 341.6}
{"bond": "S-H", "radicals_formed": "C=CC(=O)C[S] + [H]", "bond_dissociation_enthalpy_kj_per_mol": 366.5}